Computed enthalpies of isomers of C12H10N2O3 (isolated molecules, 298.15 K, from a machine-learned potential, ±0.012 eV):

isomer: relative enthalpy (eV)
- O=C(Cc1ccncc1)O/N=C\c1ccco1: 0.000
- O=C(Cc1ccncc1)O/N=C/c1ccco1: 0.049